Calculated positions (Å) and forces (eV/Å, ±0.009), a distorted molecule. Atoms in the order of the SMILES, hydrogens last

## C=C[C@H](C)C[C@H](C=C)SC

Energy above the relaxed shape: 1.25 eV

atom x y z Fx Fy Fz
C1 2.19 -1.95 -1.19 5.02 -0.54 -9.26
C2 1.67 -0.94 -0.70 -3.22 4.09 4.13
C3 0.99 -1.09 0.63 -0.40 0.60 0.47
C4 1.24 -2.45 1.29 -0.03 0.02 0.06
C5 -0.52 -0.86 0.51 0.00 -0.01 0.08
C6 -0.91 0.51 -0.06 0.00 -0.02 0.03
C7 -0.36 1.64 0.74 -0.01 -0.01 0.02
C8 0.31 2.67 0.22 0.01 0.01 0.00
S9 -2.73 0.57 -0.07 0.01 0.00 0.00
C10 -2.98 2.10 -0.98 0.00 0.00 0.01
H11 2.74 -1.71 -2.34 -1.44 -0.85 3.11
H12 2.34 -2.93 -1.02 -0.04 -3.04 1.52
H13 1.66 0.06 -1.12 0.17 -0.27 -0.19
H14 1.39 -0.32 1.29 -0.03 0.00 0.08
H15 2.30 -2.64 1.41 -0.01 -0.01 0.01
H16 0.77 -2.48 2.28 0.00 0.02 -0.01
H17 0.81 -3.25 0.70 0.00 0.00 0.01
H18 -0.95 -1.64 -0.12 0.00 -0.01 -0.01
H19 -0.97 -0.95 1.50 -0.03 0.00 -0.01
H20 -0.58 0.59 -1.10 0.00 0.01 -0.02
H21 -0.55 1.60 1.80 0.00 0.00 -0.01
H22 0.51 2.73 -0.84 0.00 0.00 -0.01
H23 0.68 3.47 0.84 0.00 0.01 0.00
H24 -2.57 2.03 -1.98 0.00 0.00 -0.01
H25 -4.06 2.26 -1.04 0.00 0.00 0.00
H26 -2.53 2.94 -0.45 0.00 0.00 -0.01